Computed enthalpies of homolysis (isolated molecules, 298.15 K, ±0.5 kcal/mol)

**CS(=O)c1cccc(C(N)=O)c1**

bond: radicals formed, enthalpy of homolysis (kcal/mol)
C-H: CS(=O)c1c[c]cc(C(N)=O)c1 + [H], 113.1
C-H: CS(=O)c1[c]ccc(C(N)=O)c1 + [H], 113.0
C-H: CS(=O)c1[c]c(C(N)=O)ccc1 + [H], 112.0
C-H: CS(=O)c1cc[c]c(C(N)=O)c1 + [H], 111.7
N-H: CS(=O)c1cccc(C([NH])=O)c1 + [H], 111.3
C-H: [CH2]S(=O)c1cccc(C(N)=O)c1 + [H], 102.5
C-C: CS(=O)c1c[c]ccc1 + N[C]=O, 100.9
C-N: CS(=O)c1cccc([C]=O)c1 + [NH2], 99.2
C-S: C[S]=O + NC(=O)c1c[c]ccc1, 66.4
C-S: [CH3] + NC(=O)c1cccc([S]=O)c1, 51.8

**CS(=O)c1cccc(C2CCC2)c1**

C-H: CS(=O)c1[c]ccc(C2CCC2)c1 + [H], 113.0
C-H: CS(=O)c1cc[c]c(C2CCC2)c1 + [H], 112.8
C-H: CS(=O)c1c[c]cc(C2CCC2)c1 + [H], 112.6
C-H: CS(=O)c1[c]c(C2CCC2)ccc1 + [H], 112.4
C-C: CS(=O)c1c[c]ccc1 + [CH]1CCC1, 104.4
C-H: [CH2]S(=O)c1cccc(C2CCC2)c1 + [H], 102.3
C-H: CS(=O)c1cccc(C2C[CH]C2)c1 + [H], 100.6
C-H: CS(=O)c1cccc(C2[CH]CC2)c1 + [H], 100.5
C-H: CS(=O)c1cccc([C]2CCC2)c1 + [H], 86.2
C-S: C[S]=O + [c]1cccc(C2CCC2)c1, 66.2
C-S: [CH3] + O=[S]c1cccc(C2CCC2)c1, 51.3

**CSc1cccc(C(=O)O)c1**

C-H: CSc1cc[c]c(C(=O)O)c1 + [H], 114.5
C-H: CSc1[c]c(C(=O)O)ccc1 + [H], 113.4
C-H: CSc1[c]ccc(C(=O)O)c1 + [H], 113.4
C-H: CSc1c[c]cc(C(=O)O)c1 + [H], 113.0
O-H: CSc1cccc(C([O])=O)c1 + [H], 109.6
C-O: CSc1cccc([C]=O)c1 + [OH], 109.5
C-C: CSc1c[c]ccc1 + O=[C]O, 106.9
C-H: [CH2]Sc1cccc(C(=O)O)c1 + [H], 94.6
C-S: C[S] + O=C(O)c1c[c]ccc1, 86.9
C-S: [CH3] + O=C(O)c1cccc([S])c1, 68.6

**CSc1cccc(C(C)=O)c1**

C-H: CSc1[c]ccc(C(C)=O)c1 + [H], 112.9
C-H: CSc1c[c]cc(C(C)=O)c1 + [H], 112.8
C-H: CSc1cc[c]c(C(C)=O)c1 + [H], 112.6
C-H: CSc1[c]c(C(C)=O)ccc1 + [H], 111.9
C-C: CSc1c[c]ccc1 + C[C]=O, 98.1
C-H: [CH2]C(=O)c1cccc(SC)c1 + [H], 96.6
C-H: [CH2]Sc1cccc(C(C)=O)c1 + [H], 94.6
C-S: C[S] + CC(=O)c1c[c]ccc1, 86.9
C-C: CSc1cccc([C]=O)c1 + [CH3], 85.1
C-S: [CH3] + CC(=O)c1cccc([S])c1, 68.2

**CSc1cccc(CN)c1**

C-H: CSc1cc[c]c(CN)c1 + [H], 113.1
C-H: CSc1[c]ccc(CN)c1 + [H], 112.4
C-H: CSc1c[c]cc(CN)c1 + [H], 112.2
C-H: CSc1[c]c(CN)ccc1 + [H], 111.9
N-H: CSc1cccc(C[NH])c1 + [H], 100.5
C-C: CSc1c[c]ccc1 + [CH2]N, 95.0
C-H: [CH2]Sc1cccc(CN)c1 + [H], 93.8
C-S: C[S] + NCc1c[c]ccc1, 86.2
C-H: CSc1cccc([CH]N)c1 + [H], 80.9
C-N: [CH2]c1cccc(SC)c1 + [NH2], 73.0
C-S: [CH3] + NCc1cccc([S])c1, 66.9

**CSc1cccc(F)c1**

C-F: CSc1c[c]ccc1 + [F], 126.4
C-H: CSc1cc[c]c(F)c1 + [H], 115.9
C-H: CSc1[c]c(F)ccc1 + [H], 114.8
C-H: CSc1[c]ccc(F)c1 + [H], 113.3
C-H: CSc1c[c]cc(F)c1 + [H], 112.9
C-H: [CH2]Sc1cccc(F)c1 + [H], 94.2
C-S: C[S] + Fc1c[c]ccc1, 86.6
C-S: [CH3] + Fc1cccc([S])c1, 68.3

**CSc1cccc(N)c1**

C-H: CSc1cc[c]c(N)c1 + [H], 113.5
C-H: CSc1[c]ccc(N)c1 + [H], 112.2
C-H: CSc1[c]c(N)ccc1 + [H], 111.9
C-H: CSc1c[c]cc(N)c1 + [H], 111.3
C-N: CSc1c[c]ccc1 + [NH2], 103.1
C-H: [CH2]Sc1cccc(N)c1 + [H], 92.7
N-H: CSc1cccc([NH])c1 + [H], 89.7
C-S: C[S] + Nc1c[c]ccc1, 85.3
C-S: [CH3] + Nc1cccc([S])c1, 66.1

**CSc1cccc(S(C)(=O)=O)c1**

C-H: CSc1cc[c]c(S(C)(=O)=O)c1 + [H], 115.1
C-H: CSc1[c]c(S(C)(=O)=O)ccc1 + [H], 113.9
C-H: CSc1c[c]cc(S(C)(=O)=O)c1 + [H], 113.1
C-H: CSc1[c]ccc(S(C)(=O)=O)c1 + [H], 113.0
C-H: [CH2]S(=O)(=O)c1cccc(SC)c1 + [H], 104.3
C-H: [CH2]Sc1cccc(S(C)(=O)=O)c1 + [H], 94.9
C-S: C[S] + CS(=O)(=O)c1c[c]ccc1, 87.2
C-S: CSc1c[c]ccc1 + C[S](=O)=O, 83.2
C-S: CSc1cccc([S](=O)=O)c1 + [CH3], 71.8
C-S: [CH3] + CS(=O)(=O)c1cccc([S])c1, 69.4